Calculated bond dissociation enthalpy by substituent (isolated molecules, 298.15 K, ±0.5 kcal/mol)

| substituent | molecule | product | bond dissociation enthalpy (kcal/mol) |
| --- | --- | --- | --- |
| H | C=CC(NC(C)=O)OC(C)=O | [CH]=CC(NC(C)=O)OC(C)=O + [H] | 111.7 |
| 4-methylphenyl | C=CC(NC(C)=O)OC(=O)Cc1ccc(C)cc1 | [CH]=CC(NC(C)=O)OC(=O)Cc1ccc(C)cc1 + [H] | 111.8 |
| trifluoromethoxy | C=CC(NC(C)=O)OC(=O)COC(F)(F)F | [CH]=CC(NC(C)=O)OC(=O)COC(F)(F)F + [H] | 111.3 |
| 2-furyl | C=CC(NC(C)=O)OC(=O)Cc1ccco1 | [CH]=CC(NC(C)=O)OC(=O)Cc1ccco1 + [H] | 111.9 |
| propynyl | C=CC(NC(C)=O)OC(=O)CC#CC | [CH]=CC(NC(C)=O)OC(=O)CC#CC + [H] | 110.8 |

| substituent | molecule | product | bond dissociation enthalpy (kcal/mol) |
| --- | --- | --- | --- |
| H | CC(=O)CC(=O)C(C)=O | CC(=O)[CH]C(=O)C(C)=O + [H] | 92.4 |
| phenoxy | CC(=O)CC(=O)C(=O)COc1ccccc1 | CC(=O)[CH]C(=O)C(=O)COc1ccccc1 + [H] | 93.8 |
| chloro | CC(=O)CC(=O)C(=O)CCl | CC(=O)[CH]C(=O)C(=O)CCl + [H] | 92.9 |
| amino | CC(=O)CC(=O)C(=O)CN | CC(=O)[CH]C(=O)C(=O)CN + [H] | 93.0 |
| chloromethyl | CC(=O)CC(=O)C(=O)CCCl | CC(=O)[CH]C(=O)C(=O)CCCl + [H] | 93.1 |

| substituent | molecule | product | bond dissociation enthalpy (kcal/mol) |
| --- | --- | --- | --- |
| methoxycarbonyl | COC(=O)CC(N)CS(C)(=O)=O | COC(=O)C[C](N)CS(C)(=O)=O + [H] | 91.0 |
| methyl | CCC(N)CS(C)(=O)=O | CC[C](N)CS(C)(=O)=O + [H] | 88.5 |
| methylthio | CSCC(N)CS(C)(=O)=O | CSC[C](N)CS(C)(=O)=O + [H] | 89.0 |
| ethynyl | C#CCC(N)CS(C)(=O)=O | C#CC[C](N)CS(C)(=O)=O + [H] | 91.6 |
| tert-butyl | CC(C)(C)CC(N)CS(C)(=O)=O | CC(C)(C)C[C](N)CS(C)(=O)=O + [H] | 86.9 |